**Proton affinities of O=P(O)(O)OCCCCC(F)(F)F, calculated (isolated molecules, 298.15 K, machine-learned potential, ±0.6 kcal/mol)**

ion formed                   atom  proton affinity (kcal/mol)
OP(O)(=[OH+])OCCCCC(F)(F)F   O     207.4
O=P(O)(O)[OH+]CCCCC(F)(F)F   O     182.1
O=P(O)([OH2+])OCCCCC(F)(F)F  O     176.9